**Calculated reaction enthalpies from bond strengths (gas phase, 298.15 K, bond dissociation enthalpies in kcal/mol, ±0.5 kcal/mol)**

COOCC(=O)CO + C (methane) → CC (ethane) + O=C(CO)COO; broken C-O in COOCC(=O)CO 69.6, C-H in C (methane) 104.7; formed C-C in CC (ethane) 90.0, O-H in O=C(CO)COO 88.2; ΔH 174.3 - 178.2 = -3.9 kcal/mol